## Enthalpies of isomers, computed (gas phase, 298.15 K, ±1.4 kJ/mol)

### C4H10O4S

isomer	enthalpy above the lowest of these (kJ/mol)
C[S@@](=O)COCOCO	44.8
COCOCS(C)(=O)=O	24.2
CS(=O)(=O)COCCO	0.0

### C11H15N3

isomer	enthalpy above the lowest of these (kJ/mol)
C(=N/c1ccccn1)/C1CCNCC1	8.4
C(=N\c1ccccn1)/C1CCNCC1	0.0